**Calculated reaction enthalpies from bond strengths (isolated molecules, 298.15 K, bond dissociation enthalpies in kcal/mol, machine-learned potential, ±0.5 kcal/mol)**

C#CC=C=Cc1ccc(F)cc1 + F -> Fc1ccc(F)cc1 + C#CC=C=C; broken C-C in C#CC=C=Cc1ccc(F)cc1 91.2, F-H in F 136.3; formed C-F in Fc1ccc(F)cc1 126.3, C-H in C#CC=C=C 85.4; ΔH 227.5 - 211.7 = 15.8 kcal/mol

CCC1CN(OC)CCO1 + N -> CN + CON1CCOC(C)C1; broken C-C in CCC1CN(OC)CCO1 90.9, N-H in N 107.2; formed C-N in CN 84.2, C-H in CON1CCOC(C)C1 102.9; ΔH 198.1 - 187.1 = 11.0 kcal/mol

C=CNC(C=C)C=O + ClCl -> C=CC(Cl)C=O + C=CNCl; broken C-N in C=CNC(C=C)C=O 53.4, Cl-Cl in ClCl 57.8; formed C-Cl in C=CC(Cl)C=O 62.2, N-Cl in C=CNCl 44.8; ΔH 111.2 - 107.0 = 4.2 kcal/mol

CC(C)(C)COC(=O)C(N)C=O + N -> CC(C)(C)COC(=O)C(N)C(N)=O + [H][H]; broken C-H in CC(C)(C)COC(=O)C(N)C=O 90.5, N-H in N 107.2; formed C-N in CC(C)(C)COC(=O)C(N)C(N)=O 101.9, H-H in [H][H] 104.1; ΔH 197.7 - 206.0 = -8.3 kcal/mol